## Conformers (computed, isolated molecules, atoms numbered as in the SMILES, hydrogens last, from a machine-learned potential, ±0.4 kJ/mol)

### CC[C@@H](O)CC(=O)CC(=O)O

conformer,shape,ΔE (kJ/mol)
1,C1-C2-C3-O4 61°; C2-C3-O4-H18 -174°; C2-C3-C5-C6 179°; C3-C5-C6-O7 7°; C5-C6-C8-C9 -175°; hydrogen bond O4-H···O7 2.11 Å,0.00
2,C1-C2-C3-O4 61°; C2-C3-O4-H18 -175°; C2-C3-C5-C6 179°; C3-C5-C6-O7 6°; C5-C6-C8-C9 -73°; hydrogen bond O4-H···O7 2.12 Å,0.54
3,C1-C2-C3-O4 176°; C2-C3-O4-H18 -167°; C2-C3-C5-C6 -178°; C3-C5-C6-O7 -7°; C5-C6-C8-C9 154°; hydrogen bond O4-H···O7 2.21 Å; hydrogen bond O11-H···O7 1.77 Å,2.09
4,C1-C2-C3-O4 174°; C2-C3-O4-H18 -173°; C2-C3-C5-C6 -180°; C3-C5-C6-O7 3°; C5-C6-C8-C9 -179°; hydrogen bond O4-H···O7 2.12 Å,2.79
5,C1-C2-C3-O4 -61°; C2-C3-O4-H18 -171°; C2-C3-C5-C6 176°; C3-C5-C6-O7 5°; C5-C6-C8-C9 179°; hydrogen bond O4-H···O7 2.15 Å,3.43

### CC[C@@H](O)CC(=O)CC(C)=O

conformer,shape,ΔE (kJ/mol)
1,C1-C2-C3-O4 173°; C2-C3-O4-H18 -175°; C2-C3-C5-C6 180°; C3-C5-C6-O7 6°; C5-C6-C8-C9 87°; hydrogen bond O4-H···O7 2.11 Å,0.00
2,C1-C2-C3-O4 63°; C2-C3-O4-H18 -175°; C2-C3-C5-C6 179°; C3-C5-C6-O7 11°; C5-C6-C8-C9 79°; hydrogen bond O4-H···O7 2.08 Å,0.42
3,C1-C2-C3-O4 -62°; C2-C3-O4-H18 -173°; C2-C3-C5-C6 176°; C3-C5-C6-O7 10°; C5-C6-C8-C9 88°; hydrogen bond O4-H···O7 2.13 Å,0.76
4,C1-C2-C3-O4 -60°; C2-C3-O4-H18 -149°; C2-C3-C5-C6 167°; C3-C5-C6-O7 -110°; C5-C6-C8-C9 -110°; hydrogen bond O4-H···O11 1.89 Å,0.79
5,C1-C2-C3-O4 172°; C2-C3-O4-H18 67°; C2-C3-C5-C6 -64°; C3-C5-C6-O7 -18°; C5-C6-C8-C9 -86°; hydrogen bond O4-H···O7 2.10 Å,2.29

### CC[C@@H](O)CC(=O)CCC(=O)O

conformer,shape,ΔE (kJ/mol)
1,C1-C2-C3-O4 173°; C2-C3-O4-H19 -174°; C2-C3-C5-C6 180°; C3-C5-C6-O7 5°; C5-C6-C8-C9 -180°; hydrogen bond O4-H···O7 2.10 Å,0.00
2,C1-C2-C3-O4 65°; C2-C3-O4-H19 -168°; C2-C3-C5-C6 72°; C3-C5-C6-O7 11°; C5-C6-C8-C9 -153°,0.24
3,C1-C2-C3-O4 61°; C2-C3-O4-H19 -56°; C2-C3-C5-C6 -65°; C3-C5-C6-O7 82°; C5-C6-C8-C9 -179°,0.79
4,C1-C2-C3-O4 62°; C2-C3-O4-H19 53°; C2-C3-C5-C6 74°; C3-C5-C6-O7 4°; C5-C6-C8-C9 162°,1.19
5,C1-C2-C3-O4 175°; C2-C3-O4-H19 -170°; C2-C3-C5-C6 -180°; C3-C5-C6-O7 -1°; C5-C6-C8-C9 168°; hydrogen bond O4-H···O7 2.17 Å; hydrogen bond O12-H···O7 1.83 Å,4.05

### CC[C@@H](O)CC(=O)CCl

conformer,shape,ΔE (kJ/mol)
1,C1-C2-C3-O4 62°; C2-C3-O4-H16 -174°; C2-C3-C5-C6 179°; C3-C5-C6-O7 9°; C5-C6-C8-Cl9 66°; hydrogen bond O4-H···O7 2.11 Å,0.00
2,C1-C2-C3-O4 61°; C2-C3-O4-H16 -174°; C2-C3-C5-C6 177°; C3-C5-C6-O7 9°; C5-C6-C8-Cl9 -176°; hydrogen bond O4-H···O7 2.12 Å,2.84
3,C1-C2-C3-O4 -61°; C2-C3-O4-H16 -174°; C2-C3-C5-C6 176°; C3-C5-C6-O7 14°; C5-C6-C8-Cl9 66°; hydrogen bond O4-H···O7 2.11 Å,2.95
4,C1-C2-C3-O4 61°; C2-C3-O4-H16 68°; C2-C3-C5-C6 -65°; C3-C5-C6-O7 -18°; C5-C6-C8-Cl9 35°; hydrogen bond O4-H···O7 2.08 Å,4.78
5,C1-C2-C3-O4 -60°; C2-C3-O4-H16 -175°; C2-C3-C5-C6 175°; C3-C5-C6-O7 16°; C5-C6-C8-Cl9 -172°; hydrogen bond O4-H···O7 2.09 Å,5.78

### CC[C@@H](O)CC(=O)Cc1ccc(C#N)cc1

conformer,shape,ΔE (kJ/mol)
1,C1-C2-C3-O4 62°; C2-C3-O4-H23 -175°; C2-C3-C5-C6 179°; C3-C5-C6-O7 9°; C5-C6-C8-C9 84°; hydrogen bond O4-H···O7 2.10 Å,0.00
2,C1-C2-C3-O4 173°; C2-C3-O4-H23 -175°; C2-C3-C5-C6 179°; C3-C5-C6-O7 10°; C5-C6-C8-C9 80°; hydrogen bond O4-H···O7 2.09 Å,2.16
3,C1-C2-C3-O4 -61°; C2-C3-O4-H23 -174°; C2-C3-C5-C6 176°; C3-C5-C6-O7 11°; C5-C6-C8-C9 83°; hydrogen bond O4-H···O7 2.10 Å,2.96
4,C1-C2-C3-O4 62°; C2-C3-O4-H23 -66°; C2-C3-C5-C6 177°; C3-C5-C6-O7 -78°; C5-C6-C8-C9 70°,7.72
5,C1-C2-C3-O4 178°; C2-C3-O4-H23 -60°; C2-C3-C5-C6 -180°; C3-C5-C6-O7 -77°; C5-C6-C8-C9 73°,9.28

### CC[C@@H](O)CC(=O)Cc1ccc(C)cc1

conformer,shape,ΔE (kJ/mol)
1,C1-C2-C3-O4 64°; C2-C3-O4-H22 -177°; C2-C3-C5-C6 178°; C3-C5-C6-O7 15°; C5-C6-C8-C9 75°; hydrogen bond O4-H···O7 2.05 Å,0.00
2,C1-C2-C3-O4 172°; C2-C3-O4-H22 -173°; C2-C3-C5-C6 -178°; C3-C5-C6-O7 -1°; C5-C6-C8-C9 49°; hydrogen bond O4-H···O7 2.11 Å,3.69
3,C1-C2-C3-O4 169°; C2-C3-O4-H22 169°; C2-C3-C5-C6 171°; C3-C5-C6-O7 53°; C5-C6-C8-C9 63°; hydrogen bond O4-H···O7 2.03 Å,3.91
4,C1-C2-C3-O4 -61°; C2-C3-O4-H22 -176°; C2-C3-C5-C6 176°; C3-C5-C6-O7 15°; C5-C6-C8-C9 -53°; hydrogen bond O4-H···O7 2.06 Å,4.12
5,C1-C2-C3-O4 63°; C2-C3-O4-H22 -176°; C2-C3-C5-C6 178°; C3-C5-C6-O7 10°; C5-C6-C8-C9 -167°; hydrogen bond O4-H···O7 2.07 Å,5.62